# Computed conformers (isolated molecules, atoms numbered as in the SMILES, hydrogens last, ±0.004 eV)

## O=C(CO)Cc1ccc(C(F)(F)F)cc1

conformer,shape,ΔE (eV)
1,O1-C2-C3-O4 4°; C2-C3-O4-H18 -3°; O1-C2-C5-C6 -86°; C2-C5-C6-C7 66°; C8-C9-C10-F11 150°; hydrogen bond O4-H···O1 2.05 Å,0.000
2,O1-C2-C3-O4 3°; C2-C3-O4-H18 -2°; O1-C2-C5-C6 122°; C2-C5-C6-C7 113°; C8-C9-C10-F11 142°; hydrogen bond O4-H···O1 2.03 Å,0.015
3,O1-C2-C3-O4 4°; C2-C3-O4-H18 -5°; O1-C2-C5-C6 35°; C2-C5-C6-C7 105°; C8-C9-C10-F11 -40°; hydrogen bond O4-H···O1 2.04 Å,0.024
4,O1-C2-C3-O4 1°; C2-C3-O4-H18 -1°; O1-C2-C5-C6 3°; C2-C5-C6-C7 92°; C8-C9-C10-F11 90°; hydrogen bond O4-H···O1 2.03 Å,0.033
5,O1-C2-C3-O4 177°; C2-C3-O4-H18 -76°; O1-C2-C5-C6 -104°; C2-C5-C6-C7 59°; C8-C9-C10-F11 155°,0.110

## O=C(COC(F)(F)F)Oc1ccccc1

conformer,shape,ΔE (eV)
1,O1-C2-C3-O4 6°; C2-C3-O4-C5 93°; C3-O4-C5-F6 67°; O1-C2-O9-C10 0°; C2-O9-C10-C11 121°,0.000
2,O1-C2-C3-O4 5°; C2-C3-O4-C5 94°; C3-O4-C5-F6 67°; O1-C2-O9-C10 1°; C2-O9-C10-C11 69°,0.005
3,O1-C2-C3-O4 -164°; C2-C3-O4-C5 87°; C3-O4-C5-F6 66°; O1-C2-O9-C10 4°; C2-O9-C10-C11 104°,0.010
4,O1-C2-C3-O4 0°; C2-C3-O4-C5 -179°; C3-O4-C5-F6 -60°; O1-C2-O9-C10 -1°; C2-O9-C10-C11 124°,0.012

## O=C(COc1ccccc1)C(F)(F)F

conformer,shape,ΔE (eV)
1,O1-C2-C3-O4 8°; C2-C3-O4-C5 74°; C3-O4-C5-C6 -179°; O1-C2-C11-F12 10°,0.000
2,O1-C2-C3-O4 -145°; C2-C3-O4-C5 74°; C3-O4-C5-C6 -1°; O1-C2-C11-F12 108°,0.014
3,O1-C2-C3-O4 0°; C2-C3-O4-C5 -180°; C3-O4-C5-C6 -180°; O1-C2-C11-F12 121°,0.032
4,O1-C2-C3-O4 148°; C2-C3-O4-C5 168°; C3-O4-C5-C6 8°; O1-C2-C11-F12 134°,0.039
5,O1-C2-C3-O4 6°; C2-C3-O4-C5 76°; C3-O4-C5-C6 60°; O1-C2-C11-F12 11°,0.067